**Enthalpies of isomers (calculated, gas phase, 298.15 K)**

**C11H12N6OS (±0.8 kcal/mol)**

| isomer | enthalpy above the lowest of these (kcal/mol) |
| --- | --- |
| CNc1nc2cc(OC)c(Nc3ncsn3)cc2[nH]1 | 0.0 |
| COCSc1ccc(C#N)nc1NCc1nnc[nH]1 | 27.2 |

**C11H13FS (±0.6 kcal/mol)**

| isomer | enthalpy above the lowest of these (kcal/mol) |
| --- | --- |
| C=C(C)CSCc1ccc(F)cc1 | 0.0 |
| C=CCCSCc1ccc(F)cc1 | 5.0 |

**C11H10F2O (±0.2 kcal/mol)**

| isomer | enthalpy above the lowest of these (kcal/mol) |
| --- | --- |
| FC(F)/C=C/c1cccc([C@H]2CO2)c1 | 0.0 |
| FC(F)/C=C\c1cccc([C@H]2CO2)c1 | 1.9 |

**C13H21N5O3 (±0.9 kcal/mol)**

| isomer | enthalpy above the lowest of these (kcal/mol) |
| --- | --- |
| CCO[C@]1(CCc2ccnnn2)N[C@H](CC(N)=O)[C@H]1CO | 0.0 |
| COc1nnoc1/N=N/[C@H]1CC[C@@H]2CCC[C@@H](NO)[C@@H]2C1 | 60.9 |

**C10H17F3O3 (±0.7 kcal/mol)**

| isomer | enthalpy above the lowest of these (kcal/mol) |
| --- | --- |
| CC[C@]1(OC)CC[C@@](C(F)F)([C@H](O)F)OC1 | 30.8 |
| C[C@H](CC(C)(C)C)OC(=O)COC(F)(F)F | 0.0 |
| CO[C@H]1[C@H](F)CC[C@H]1C(F)(F)O[C@H](C)CO | 24.1 |

**C9H14O3S (±0.6 kcal/mol)**

| isomer | enthalpy above the lowest of these (kcal/mol) |
| --- | --- |
| C=CO[C@H](/C=C/C(=C)C)S(C)(=O)=O | 0.0 |
| C=CO[C@H](/C=C\CC(C)=O)[S@](C)=O | 2.7 |
| COC/C=C/C=C/C=C/S(C)(=O)=O | 2.1 |
| C=CC/C=C/[C@H](OC=C)S(C)(=O)=O | 7.3 |